Calculated positions (Å), a relaxed molecule. Atoms in the order of the SMILES, hydrogens last

atom  x (Å)   y (Å)   z (Å)
C1    -0.394  3.326   -3.929
C2    -0.857  2.646   -3.046
C3    -1.439  1.873   -1.997
C4    -0.879  0.788   -1.508
C5    -0.326  -0.284  -1.011
C6    0.645   -0.250  0.132
C7    0.320   -1.285  1.180
O8    -0.407  -2.232  1.025
O9    0.981   -1.031  2.320
C10   0.769   -1.999  3.356
H11   0.022   3.918   -4.705
H12   -2.388  2.209   -1.595
H13   -0.565  -1.253  -1.431
H14   1.654   -0.475  -0.223
H15   0.687   0.734   0.594
H16   1.113   -2.978  3.032
H17   -0.286  -2.056  3.607
H18   1.349   -1.649  4.201

Bonds of each atom but hydrogen, with their lengths:
C1: C2 1.207, H11 1.061
C2: C1 1.207, C3 1.427
C3: C2 1.427, C4 1.315, H12 1.084
C4: C3 1.315, C5 1.305
C5: C4 1.305, C6 1.500, H13 1.083
C6: C5 1.500, C7 1.508, H14 1.093, H15 1.088
C7: C6 1.508, O8 1.204, O9 1.342
O8: C7 1.204
O9: C7 1.342, C10 1.434
C10: O9 1.434, H16 1.087, H17 1.086, H18 1.083

Double bonds: C3=C4, C4=C5, C7=O8
Triple bond: C1#C2

SMILES: C#CC=C=CCC(=O)OC